**Bond lengths and angles (computed, isolated molecules, atoms numbered as in the SMILES, hydrogens last)**

N[C@@]1(S(N)(=O)=O)OO[C@@H](C=O)[C@H]1O[C@@]1(NCS)CCCO1:

| bond | length (Å) |
| --- | --- |
| N1-C2 | 1.421 |
| C2-S3 | 1.826 |
| S3-N4 | 1.643 |
| S3=O5 | 1.432 |
| S3=O6 | 1.425 |
| C2-O7 | 1.407 |
| O7-O8 | 1.491 |
| O8-C9 | 1.411 |
| C9-C10 | 1.519 |
| C10=O11 | 1.206 |
| C9-C12 | 1.533 |
| C12-O13 | 1.396 |
| O13-C14 | 1.432 |
| C14-N15 | 1.434 |
| N15-C16 | 1.450 |
| C16-S17 | 1.810 |
| C14-C18 | 1.523 |
| C18-C19 | 1.525 |
| C19-C20 | 1.525 |
| C20-O21 | 1.442 |
| C12-C2 | 1.533 |
| O21-C14 | 1.392 |

| angle | value (degrees) |
| --- | --- |
| N1-C2-S3 | 113.4 |
| N1-C2-O7 | 110.3 |
| N1-C2-C12 | 111.0 |
| S3-C2-O7 | 105.2 |
| S3-C2-C12 | 110.3 |
| O7-C2-C12 | 106.2 |
| C2-S3-N4 | 100.2 |
| C2-S3-O5 | 107.5 |
| C2-S3-O6 | 108.8 |
| N4-S3-O5 | 106.1 |
| N4-S3-O6 | 110.8 |
| O5-S3-O6 | 121.3 |
| C2-O7-O8 | 107.5 |
| O7-O8-C9 | 104.7 |

N[C@@]1(S(N)(=O)=O)OO[C@@H](C=O)[C@H]1O[C@]1(NCS)CCCO1:

| bond | length (Å) |
| --- | --- |
| N1-C2 | 1.425 |
| C2-S3 | 1.823 |
| S3-N4 | 1.627 |
| S3=O5 | 1.425 |
| S3=O6 | 1.429 |
| C2-O7 | 1.422 |
| O7-O8 | 1.460 |
| O8-C9 | 1.425 |
| C9-C10 | 1.518 |
| C10=O11 | 1.207 |
| C9-C12 | 1.526 |
| C12-O13 | 1.404 |
| O13-C14 | 1.412 |
| C14-N15 | 1.441 |
| N15-C16 | 1.435 |
| C16-S17 | 1.842 |
| C14-C18 | 1.541 |
| C18-C19 | 1.524 |
| C19-C20 | 1.516 |
| C20-O21 | 1.436 |
| C12-C2 | 1.548 |
| O21-C14 | 1.412 |

| angle | value (degrees) |
| --- | --- |
| N1-C2-S3 | 107.0 |
| N1-C2-O7 | 106.4 |
| N1-C2-C12 | 119.2 |
| S3-C2-O7 | 108.6 |
| S3-C2-C12 | 109.5 |
| O7-C2-C12 | 105.7 |
| C2-S3-N4 | 104.9 |
| C2-S3-O5 | 108.1 |
| C2-S3-O6 | 105.7 |
| N4-S3-O5 | 107.4 |
| N4-S3-O6 | 108.0 |
| O5-S3-O6 | 121.6 |
| C2-O7-O8 | 106.3 |
| O7-O8-C9 | 103.2 |

N[C@@]1(S)CCCN1:

| bond | length (Å) |
| --- | --- |
| N1-C2 | 1.442 |
| C2-S3 | 1.836 |
| C2-C4 | 1.532 |
| C4-C5 | 1.534 |
| C5-C6 | 1.550 |
| C6-N7 | 1.476 |
| N7-C2 | 1.457 |

| angle | value (degrees) |
| --- | --- |
| N1-C2-S3 | 115.4 |
| N1-C2-C4 | 109.1 |
| N1-C2-N7 | 106.9 |
| S3-C2-C4 | 109.2 |
| S3-C2-N7 | 110.2 |
| C4-C2-N7 | 105.7 |
| C2-C4-C5 | 102.5 |
| C4-C5-C6 | 104.7 |
| C5-C6-N7 | 107.4 |
| C6-N7-C2 | 105.3 |

N[C@@]1(S)CNC[C@@H](NC(=O)C2CCCCC2)C1:

| bond | length (Å) |
| --- | --- |
| N1-C2 | 1.458 |
| C2-S3 | 1.824 |
| C2-C4 | 1.536 |
| C4-N5 | 1.459 |
| N5-C6 | 1.460 |
| C6-C7 | 1.519 |
| C7-N8 | 1.451 |
| N8-C9 | 1.357 |
| C9=O10 | 1.222 |
| C9-C11 | 1.514 |
| C11-C12 | 1.532 |
| C12-C13 | 1.524 |
| C13-C14 | 1.525 |
| C14-C15 | 1.525 |
| C15-C16 | 1.524 |
| C7-C17 | 1.535 |
| C17-C2 | 1.533 |
| C16-C11 | 1.528 |

| angle | value (degrees) |
| --- | --- |
| N1-C2-S3 | 107.5 |
| N1-C2-C4 | 113.7 |
| N1-C2-C17 | 110.3 |
| S3-C2-C4 | 105.5 |
| S3-C2-C17 | 110.5 |
| C4-C2-C17 | 109.2 |
| C2-C4-N5 | 108.9 |
| C4-N5-C6 | 110.5 |
| N5-C6-C7 | 108.1 |
| C6-C7-N8 | 108.4 |
| C6-C7-C17 | 109.8 |
| N8-C7-C17 | 113.4 |
| C7-N8-C9 | 121.7 |
| N8-C9-O10 | 121.8 |

N[C@@]1(S)CNC[C@H](NC(=O)C2CCCCC2)C1:

| bond | length (Å) |
| --- | --- |
| N1-C2 | 1.458 |
| C2-S3 | 1.834 |
| C2-C4 | 1.552 |
| C4-N5 | 1.457 |
| N5-C6 | 1.453 |
| C6-C7 | 1.538 |
| C7-N8 | 1.449 |
| N8-C9 | 1.359 |
| C9=O10 | 1.222 |
| C9-C11 | 1.514 |
| C11-C12 | 1.529 |
| C12-C13 | 1.524 |
| C13-C14 | 1.525 |
| C14-C15 | 1.525 |
| C15-C16 | 1.524 |
| C7-C17 | 1.538 |
| C17-C2 | 1.529 |
| C16-C11 | 1.531 |

| angle | value (degrees) |
| --- | --- |
| N1-C2-S3 | 106.3 |
| N1-C2-C4 | 107.8 |
| N1-C2-C17 | 114.4 |
| S3-C2-C4 | 112.4 |
| S3-C2-C17 | 107.1 |
| C4-C2-C17 | 109.0 |
| C2-C4-N5 | 115.4 |
| C4-N5-C6 | 112.2 |
| N5-C6-C7 | 112.9 |
| C6-C7-N8 | 109.5 |
| C6-C7-C17 | 110.7 |
| N8-C7-C17 | 113.2 |
| C7-N8-C9 | 121.5 |
| N8-C9-O10 | 122.1 |

N[C@@]1(SCC(=O)Nc2ncco2)CS[C@@H]([C@H](F)c2nnon2)C1:

| bond | length (Å) |
| --- | --- |
| N1-C2 | 1.444 |
| C2-S3 | 1.853 |
| S3-C4 | 1.806 |
| C4-C5 | 1.524 |
| C5=O6 | 1.208 |
| C5-N7 | 1.380 |
| N7-C8 | 1.385 |
| C8:N9 | 1.293 |
| N9:C10 | 1.394 |
| C10:C11 | 1.348 |
| C11:O12 | 1.373 |
| C2-C13 | 1.523 |
| C13-S14 | 1.824 |
| S14-C15 | 1.827 |
| C15-C16 | 1.524 |
| C16-F17 | 1.385 |
| C16-C18 | 1.492 |
| C18:N19 | 1.382 |
| N19:N20 | 1.252 |
| N20:O21 | 1.393 |
| O21:N22 | 1.353 |
| C15-C23 | 1.529 |
| C23-C2 | 1.524 |
| O12:C8 | 1.338 |
| N22:C18 | 1.298 |

| angle | value (degrees) |
| --- | --- |
| N1-C2-S3 | 106.9 |
| N1-C2-C13 | 109.6 |
| N1-C2-C23 | 109.7 |
| S3-C2-C13 | 111.2 |
| S3-C2-C23 | 113.9 |
| C13-C2-C23 | 105.5 |
| C2-S3-C4 | 105.4 |
| S3-C4-C5 | 116.4 |
| C4-C5-O6 | 121.4 |
| C4-C5-N7 | 114.6 |
| O6-C5-N7 | 124.0 |
| C5-N7-C8 | 121.8 |
| N7-C8-N9 | 125.4 |
| N7-C8-O12 | 118.8 |